**Bonds broken and formed, computed (isolated molecules, 298.15 K, bond dissociation enthalpies in kJ/mol, machine-learned potential, ±2 kJ/mol)**

Cc1ccc(C=C=CCN)cc1 + ClCl -> Cl + NCC=C=Cc1ccc(CCl)cc1
Broken: H-C in Cc1ccc(C=C=CCN)cc1 368.9, Cl-Cl in ClCl 242.0
Formed: H-Cl in Cl 431.1, C-Cl in NCC=C=Cc1ccc(CCl)cc1 290.7
ΔH = 610.9 - 721.8 = -110.9 kJ/mol

CC(=O)OCC=CCC(N)=O + N -> CC(=O)ON + CC=CCC(N)=O
Broken: O-C in CC(=O)OCC=CCC(N)=O 318.3, N-H in N 448.6
Formed: O-N in CC(=O)ON 238.4, C-H in CC=CCC(N)=O 365.5
ΔH = 766.9 - 603.9 = 163.0 kJ/mol

C=Cc1cc(C#N)no1 + O -> N#Cc1cc(O)on1 + C=C
Broken: C-C in C=Cc1cc(C#N)no1 527.1, O-H in O 496.4
Formed: C-O in N#Cc1cc(O)on1 501.5, C-H in C=C 462.1
ΔH = 1023.5 - 963.6 = 59.9 kJ/mol

N#CN1CCC(c2ccccc2)CC1 + Br -> Brc1ccccc1 + N#CN1CCCCC1
Broken: C-C in N#CN1CCC(c2ccccc2)CC1 427.0, Br-H in Br 364.7
Formed: C-Br in Brc1ccccc1 343.3, C-H in N#CN1CCCCC1 415.8
ΔH = 791.7 - 759.1 = 32.6 kJ/mol

O=CC=CCO + N -> NCC=CC=O + O
Broken: C-O in O=CC=CCO 320.1, N-H in N 448.6
Formed: C-N in NCC=CC=O 288.3, O-H in O 496.4
ΔH = 768.7 - 784.7 = -16.0 kJ/mol